Calculated reaction energies (isolated molecules, 298.15 K, machine-learned potential, ±0.7 kcal/mol)

reaction: type, heat of reaction (kcal/mol), ΔG (kcal/mol)
- N#Cc1ncccc1CN + chlorine (ClCl) = N#Cc1nc(Cl)ccc1CN + hydrogen chloride (Cl): chlorination of the aromatic ring, -29.7, -29.2
- N#Cc1ncccc1CN + chlorine (ClCl) = N#Cc1nccc(Cl)c1CN + hydrogen chloride (Cl): chlorination of the aromatic ring, -28.1, -27.4